## Conformers, calculated (gas phase, atoms numbered as in the SMILES, hydrogens last, from a machine-learned potential, ±0.1 kcal/mol)

### COc1ccccc1CS[C@@H]1CSCCC[C@@H](C(N)=O)C1

| conformer | shape | energy above the lowest (kcal/mol) |
| --- | --- | --- |
| 1 | C1-O2-C3-C4 -6°; C7-C8-C9-S10 -77°; C8-C9-S10-C11 -67°; C9-S10-C11-C12 -80°; C16-C17-C18-N19 157° | 0.00 |
| 2 | C1-O2-C3-C4 7°; C7-C8-C9-S10 -106°; C8-C9-S10-C11 58°; C9-S10-C11-C12 -98°; C16-C17-C18-N19 -158° | 2.52 |
| 3 | C1-O2-C3-C4 1°; C7-C8-C9-S10 69°; C8-C9-S10-C11 64°; C9-S10-C11-C12 -147°; C16-C17-C18-N19 -118° | 3.02 |
| 4 | C1-O2-C3-C4 -1°; C7-C8-C9-S10 -66°; C8-C9-S10-C11 -52°; C9-S10-C11-C12 -70°; C16-C17-C18-N19 40° | 3.81 |
| 5 | C1-O2-C3-C4 4°; C7-C8-C9-S10 -112°; C8-C9-S10-C11 57°; C9-S10-C11-C12 54°; C16-C17-C18-N19 -167° | 4.54 |

### COc1ccccc1N(C)[C@@H]1CCCSC1

| conformer | shape | energy above the lowest (kcal/mol) |
| --- | --- | --- |
| 1 | C1-O2-C3-C4 0°; C7-C8-N9-C10 -24°; C8-N9-C11-C12 123°; N9 on C11 equatorial | 0.00 |
| 2 | C1-O2-C3-C4 1°; C7-C8-N9-C10 -18°; C8-N9-C11-C12 -88° | 2.52 |
| 3 | C1-O2-C3-C4 -1°; C7-C8-N9-C10 19°; C8-N9-C11-C12 -158° | 2.86 |
| 4 | C1-O2-C3-C4 3°; C7-C8-N9-C10 112°; C8-N9-C11-C12 172° | 3.27 |
| 5 | C1-O2-C3-C4 -1°; C7-C8-N9-C10 107°; C8-N9-C11-C12 155° | 3.34 |

### COc1ccccc1/N=C(\O)C[P@@](C)c1nnns1

| conformer | shape | energy above the lowest (kcal/mol) |
| --- | --- | --- |
| 1 | C1-O2-C3-C4 2°; C7-C8-N9-C10 116°; N9-C10-O11-H27 2°; N9-C10-C12-P13 -98°; C10-C12-P13-C14 -55° | 0.00 |
| 2 | C1-O2-C3-C4 -1°; C7-C8-N9-C10 -112°; N9-C10-O11-H27 -1°; N9-C10-C12-P13 -7°; C10-C12-P13-C14 78° | 3.26 |
| 3 | C1-O2-C3-C4 3°; C7-C8-N9-C10 112°; N9-C10-O11-H27 2°; N9-C10-C12-P13 5°; C10-C12-P13-C14 -57° | 3.30 |
| 4 | C1-O2-C3-C4 110°; C7-C8-N9-C10 76°; N9-C10-O11-H27 -2°; N9-C10-C12-P13 87°; C10-C12-P13-C14 -59° | 4.19 |
| 5 | C1-O2-C3-C4 4°; C7-C8-N9-C10 120°; N9-C10-O11-H27 7°; N9-C10-C12-P13 115°; C10-C12-P13-C14 -154° | 4.37 |

### COc1ccccc1NC1(/N=N/c2cccc([Si](C)(C)C)c2)CC1

| conformer | shape | energy above the lowest (kcal/mol) |
| --- | --- | --- |
| 1 | C1-O2-C3-C4 -2°; C7-C8-N9-C10 22°; C8-N9-C10-N11 64°; N9-C10-N11-N12 5°; N11-N12-C13-C14 -8° | 0.00 |
| 2 | C1-O2-C3-C4 0°; C7-C8-N9-C10 20°; C8-N9-C10-N11 66°; N9-C10-N11-N12 4°; N11-N12-C13-C14 168° | 0.10 |
| 3 | C1-O2-C3-C4 0°; C7-C8-N9-C10 20°; C8-N9-C10-N11 66°; N9-C10-N11-N12 6°; N11-N12-C13-C14 -176° | 0.17 |
| 4 | C1-O2-C3-C4 -1°; C7-C8-N9-C10 21°; C8-N9-C10-N11 61°; N9-C10-N11-N12 -178°; N11-N12-C13-C14 166° | 1.16 |
| 5 | C1-O2-C3-C4 91°; C7-C8-N9-C10 18°; C8-N9-C10-N11 63°; N9-C10-N11-N12 -176°; N11-N12-C13-C14 -3° | 3.34 |

### COc1ccccc1NS(=O)(=O)c1cc(F)ccc1C(N)=O

| conformer | shape | energy above the lowest (kcal/mol) |
| --- | --- | --- |
| 1 | C1-O2-C3-C4 0°; C7-C8-N9-S10 73°; C8-N9-S10-O11 -178°; N9-S10-C13-C14 -102°; C18-C19-C20-N21 -58°; hydrogen bond N9-H···O22 2.09 Å | 0.00 |
| 2 | C1-O2-C3-C4 -6°; C7-C8-N9-S10 73°; C8-N9-S10-O11 -166°; N9-S10-C13-C14 113°; C18-C19-C20-N21 138°; hydrogen bond N21-H···O12 1.90 Å | 0.52 |
| 3 | C1-O2-C3-C4 0°; C7-C8-N9-S10 -47°; C8-N9-S10-O11 52°; N9-S10-C13-C14 -13°; C18-C19-C20-N21 -132°; hydrogen bond N21-H···O12 2.12 Å | 2.98 |